Enthalpies of isomers (calculated, gas phase, 298.15 K):

C9H16N2O2 (±1 kJ/mol)

isomer	enthalpy above the lowest of these (kJ/mol)
C[C@@H]1CNC[C@H]2[C@@H]1CCN2C(=O)O	0
C[C@@H]1CNC[C@@H]2[C@H]1CCN2C(=O)O	0
C[C@@H]1CNC[C@H]2[C@H]1CCN2C(=O)O	4
C[C@@H]1CNC[C@@H]2[C@@H]1CCN2C(=O)O	11

C9H16N4S (±3 kJ/mol)

isomer	enthalpy above the lowest of these (kJ/mol)
CNC[C@@]1(C(C)C)CNc2nsnc21	0
C[C@@](N)(Cc1ncsn1)C[C@H]1C[C@@H]1N	17
C[C@@H]1C[C@H](C)Nc2[nH]nnc2[C@]1(C)S	30
Cn1nncc1NC[C@@H]1CCCSC1	63

C4H6ClNO (±1.4 kJ/mol)

isomer	enthalpy above the lowest of these (kJ/mol)
C[C@@](O)(C#N)CCl	0
N#C[C@@H](O)CCCl	13
O/C=C\C=N\CCl	49
NC(=C=O)CCCl	82

C5H9ClO2S (±1.7 kJ/mol)

isomer	enthalpy above the lowest of these (kJ/mol)
CS[C@@H](O)CC(=O)CCl	0
C[S@@](=O)/C=C(\O)CCCl	62
CS(=O)(=O)[C@@H]1C[C@H]1CCl	70
C[S@@](=O)[C@@H](C=O)CCCl	76

C7H10N2O2 (±2 kJ/mol)

isomer	enthalpy above the lowest of these (kJ/mol)
COC(=O)N1CC[C@@H](C#N)C1	0
CC(=O)O[C@@H]1CCN(C#N)C1	39

C15H20N2OS (±1.2 kJ/mol)

isomer	enthalpy above the lowest of these (kJ/mol)
C(#C[C@@]12CCCCCC[C@H]1CC2)CSc1nnco1	0
C(#C[C@@]12CCCCCC[C@@H]1CC2)CSc1nnco1	0

C12H10F2O2 (±1.1 kJ/mol)

isomer	enthalpy above the lowest of these (kJ/mol)
C=C/C=C(/C(=O)Oc1ccccc1)C(F)F	0
C=C/C=C(\C(=O)Oc1ccccc1)C(F)F	1

C13H11NO3 (±1.1 kJ/mol)

isomer	enthalpy above the lowest of these (kJ/mol)
CC#C[C@@H](C=O)/C=C/c1ccc([N+](=O)[O-])cc1	0
CC#C[C@@H](C=O)/C=C\c1ccc([N+](=O)[O-])cc1	9